Heats of reaction, calculated (gas phase, 298.15 K, from a machine-learned potential, ±0.7 kcal/mol)

| reaction | type | heat of reaction (kcal/mol) |
| --- | --- | --- |
| CN(C)c1cocc1C=O + C (methane) → C=O (formaldehyde) + Cc1cocc1N(C)C | exchange of groups with methane | 12.1 |
| CN(C)c1cocc1C=O + O[N+](=O)[O-] (nitric acid) → CN(C)c1coc([N+](=O)[O-])c1C=O + O (water) | nitration of the aromatic ring with nitric acid | -21.9 |